Reaction enthalpies from bond strengths (computed, gas phase, 298.15 K, bond dissociation enthalpies in kJ/mol, machine-learned potential, ±3 kJ/mol)

CS(=O)(=O)c1ccc2ccc(S)cc2n1 + chloromethane, CCl → methanethiol, CS + CS(=O)(=O)c1ccc2ccc(Cl)cc2n1; broken S-C in CS(=O)(=O)c1ccc2ccc(S)cc2n1 369.3, C-Cl in chloromethane, CCl 349.7; formed S-C in methanethiol, CS 311.1, C-Cl in CS(=O)(=O)c1ccc2ccc(Cl)cc2n1 404.1; ΔH 719.0 - 715.2 = 3.8 kJ/mol

CS(=O)(=O)c1ccc2ccc([N+](=O)[O-])cc2n1 + chlorine, ClCl → hydrogen chloride, Cl + O=[N+]([O-])c1ccc2ccc(S(=O)(=O)CCl)nc2c1; broken H-C in CS(=O)(=O)c1ccc2ccc([N+](=O)[O-])cc2n1 440.7, Cl-Cl in chlorine, ClCl 242.0; formed H-Cl in hydrogen chloride, Cl 431.1, C-Cl in O=[N+]([O-])c1ccc2ccc(S(=O)(=O)CCl)nc2c1 347.5; ΔH 682.7 - 778.6 = -95.9 kJ/mol